# Effects of one substituent, calculated (isolated molecules, 298.15 K, ±2 kJ/mol)

## Bond dissociation enthalpy

| substituent | molecule | product | bond dissociation enthalpy (kJ/mol) |
| --- | --- | --- | --- |
| methylsulfonyl | CS(=O)(=O)CCCCCS(C)(=O)=O | CS(=O)(=O)[CH]CCCCS(C)(=O)=O + [H] | 410.7 |
| cyclopropyl | CS(=O)(=O)CCCCCC1CC1 | CS(=O)(=O)[CH]CCCCC1CC1 + [H] | 412.1 |
| acetyl | CC(=O)CCCCCS(C)(=O)=O | CC(=O)CCCC[CH]S(C)(=O)=O + [H] | 414.7 |
| methoxy | COCCCCCS(C)(=O)=O | COCCCC[CH]S(C)(=O)=O + [H] | 415.4 |
| benzyl | CS(=O)(=O)CCCCCCc1ccccc1 | CS(=O)(=O)[CH]CCCCCc1ccccc1 + [H] | 415.6 |
| carboxy | CS(=O)(=O)CCCCCC(=O)O | CS(=O)(=O)[CH]CCCCC(=O)O + [H] | 418.9 |
| ethyl | CCCCCCCS(C)(=O)=O | CCCCCC[CH]S(C)(=O)=O + [H] | 420.0 |
| amino | CS(=O)(=O)CCCCCN | CS(=O)(=O)[CH]CCCCN + [H] | 421.3 |

| substituent | molecule | product | bond dissociation enthalpy (kJ/mol) |
| --- | --- | --- | --- |
| H | CC(=O)C(=O)CC=O | C[C]=O + O=[C]CC=O | 312.6 |
| 4-methylphenyl | Cc1ccc(CC(=O)C(=O)CC=O)cc1 | Cc1ccc(C[C]=O)cc1 + O=[C]CC=O | 313.4 |
| nitro | O=CCC(=O)C(=O)C[N+](=O)[O-] | O=[C]CC=O + O=[C]C[N+](=O)[O-] | 314.0 |
| methylsulfinyl | CS(=O)CC(=O)C(=O)CC=O | CS(=O)C[C]=O + O=[C]CC=O | 315.8 |
| cyanomethyl | N#CCCC(=O)C(=O)CC=O | N#CCC[C]=O + O=[C]CC=O | 316.2 |
| 4-nitrophenyl | O=CCC(=O)C(=O)Cc1ccc([N+](=O)[O-])cc1 | O=[C]CC=O + O=[C]Cc1ccc([N+](=O)[O-])cc1 | 316.3 |
| 2-hydroxyethyl | O=CCC(=O)C(=O)CCCO | O=[C]CC=O + O=[C]CCCO | 317.5 |
| hydroxy | O=CCC(=O)C(=O)CO | O=[C]CC=O + O=[C]CO | 317.5 |

## Deprotonation enthalpy

| substituent | molecule | product | deprotonation enthalpy (kJ/mol) |
| --- | --- | --- | --- |
| carbamoyl | CS(=O)COCOCC(N)=O | CS(=O)[CH-]OCOCC(N)=O | 1503.8 |
| acetoxy | CC(=O)OCOCOCS(C)=O | CC(=O)OCOCO[CH-]S(C)=O | 1544.5 |
| 2-thienyl | CS(=O)COCOCc1cccs1 | CS(=O)[CH-]OCOCc1cccs1 | 1546.0 |
| 4-methylphenyl | Cc1ccc(COCOCS(C)=O)cc1 | Cc1ccc(COCO[CH-]S(C)=O)cc1 | 1559.1 |
| aminomethyl | CS(=O)COCOCCN | CS(=O)[CH-]OCOCCN | 1560.9 |
| dimethylamino | CN(C)COCOCS(C)=O | CN(C)COCO[CH-]S(C)=O | 1565.3 |
| H | COCOCS(C)=O | COCO[CH-]S(C)=O | 1568.6 |